Calculated vibrations of C=C(CN)C[P@](C)[C@]1(C)C[C@](NOCCCO)(C(F)(F)F)N1, C13H25F3N3O2P (gas phase, harmonic):

Vibrational wavenumbers, cm⁻¹: 13, 29, 34, 38, 49, 52, 64, 84, 91, 106, 115, 144, 166, 172, 185, 203, 206, 220, 234, 246, 269, 274, 286, 292, 300, 305, 327, 350, 369, 382, 400, 418, 427, 442, 469, 492, 538, 566, 577, 593, 608, 634, 670, 712, 753, 780, 783, 792, 800, 828, 851, 862, 870, 887, 891, 906, 915, 924, 937, 952, 972, 973, 988, 1011, 1013, 1062, 1087, 1089, 1106, 1115, 1133, 1150, 1156, 1174, 1178, 1192, 1202, 1212, 1218, 1225, 1247, 1258, 1262, 1275, 1278, 1296, 1312, 1327, 1336, 1357, 1388, 1403, 1412, 1414, 1418, 1447, 1460, 1463, 1465, 1470, 1474, 1476, 1483, 1496, 1507, 1511, 1528, 1532, 1656, 1695, 2998, 3026, 3030, 3030, 3032, 3034, 3039, 3053, 3080, 3085, 3095, 3096, 3108, 3108, 3110, 3118, 3118, 3139, 3152, 3227, 3458, 3495, 3499, 3592, 3848
Zero-point energy: 1025 kJ/mol
Entropy at 298.15 K (vibrations below 60 cm^-1 counted as 60): 709.2 J/(mol K)
Rotational constants (GHz): 0.424, 0.153, 0.129